# Bond strengths of CSCC=CC(=O)CCO, calculated (isolated molecules, 298.15 K, machine-learned potential, ±0.5 kcal/mol)

bond: radicals formed, bond dissociation enthalpy (kcal/mol)
C-H: CSCC=[C]C(=O)CCO + [H], 109.5
C-H: CSC[C]=CC(=O)CCO + [H], 109.0
O-H: CSCC=CC(=O)CC[O] + [H], 108.2
C-C: [CH]=CCSC + O=[C]CCO, 98.2
C-O: [CH2]CC(=O)C=CCSC + [OH], 96.5
C-H: CSCC=CC(=O)C[CH]O + [H], 96.3
C-C: [CH2]SC + [CH]=CC(=O)CCO, 95.1
C-H: [CH2]SCC=CC(=O)CCO + [H], 94.5
C-H: CSCC=CC(=O)[CH]CO + [H], 93.7
C-C: CSCC=C[C]=O + [CH2]CO, 86.3
C-C: [CH2]C(=O)C=CCSC + [CH2]O, 83.9
C-H: CS[CH]C=CC(=O)CCO + [H], 78.3
C-S: [CH3] + O=C(C=CC[S])CCO, 75.2
C-S: C[S] + [CH2]C=CC(=O)CCO, 56.5